## Computed reaction enthalpies from bond strengths (gas phase, 298.15 K, bond dissociation enthalpies in kcal/mol, ±0.4 kcal/mol)

CC[SiH2]OC + hydrogen bromide (Br) → bromomethane (CBr) + CO[SiH2]C; broken C-C in CC[SiH2]OC 86.8, Br-H in hydrogen bromide (Br) 87.2; formed C-Br in bromomethane (CBr) 70.2, C-H in CO[SiH2]C 102.0; ΔH 174.0 - 172.2 = 1.8 kcal/mol